# Bond dissociation enthalpy by substituent (calculated, gas phase, 298.15 K, ±1.9 kJ/mol)

substituent: molecule | product | bond dissociation enthalpy (kJ/mol)
- cyano: N#CCCCCCO | N#CCC[CH]CCO + [H] | 412.0
- bromo: OCCCCCBr | OCC[CH]CCBr + [H] | 413.9
- chloro: OCCCCCCl | OCC[CH]CCCl + [H] | 407.9
- methylthio: CSCCCCCO | CSCC[CH]CCO + [H] | 404.4
- carboxy: O=C(O)CCCCCO | O=C(O)CC[CH]CCO + [H] | 410.1
- formyl: O=CCCCCCO | O=CCC[CH]CCO + [H] | 402.5
- hydroxymethyl: OCCCCCCO | OCC[CH]CCCO + [H] | 398.9
- methoxy: COCCCCCO | COCC[CH]CCO + [H] | 405.1
- aminomethyl: NCCCCCCO | NCCC[CH]CCO + [H] | 404.5
- phenyl: OCCCCCc1ccccc1 | OCC[CH]CCc1ccccc1 + [H] | 411.0
- tert-butyl: CC(C)(C)CCCCCO | CC(C)(C)CC[CH]CCO + [H] | 411.3
- mercapto: OCCCCCS | OCC[CH]CCS + [H] | 413.8
- amino: NCCCCCO | NCC[CH]CCO + [H] | 400.2
- vinyl: C=CCCCCCO | C=CCC[CH]CCO + [H] | 412.0
- trifluoromethyl: OCCCCCC(F)(F)F | OCC[CH]CCC(F)(F)F + [H] | 415.6
- ethyl: CCCCCCCO | CCCC[CH]CCO + [H] | 413.5
- acetyl: CC(=O)CCCCCO | CC(=O)CC[CH]CCO + [H] | 403.5
- acetoxy: CC(=O)OCCCCCO | CC(=O)OCC[CH]CCO + [H] | 411.0
- methylsulfonyl: CS(=O)(=O)CCCCCO | CS(=O)(=O)CC[CH]CCO + [H] | 400.7
- fluoro: OCCCCCF | OCC[CH]CCF + [H] | 410.0
- methyl: CCCCCCO | CCC[CH]CCO + [H] | 413.4
- acetamido: CC(=O)NCCCCCO | CC(=O)NCC[CH]CCO + [H] | 405.2
- dimethylamino: CN(C)CCCCCO | CN(C)CC[CH]CCO + [H] | 395.7
- ethynyl: C#CCCCCCO | C#CCC[CH]CCO + [H] | 405.8
- cyclopropyl: OCCCCCC1CC1 | OCC[CH]CCC1CC1 + [H] | 413.5
- isopropyl: CC(C)CCCCCO | CC(C)CC[CH]CCO + [H] | 414.2
- nitro: O=[N+]([O-])CCCCCO | O=[N+]([O-])CC[CH]CCO + [H] | 411.5
- methoxycarbonyl: COC(=O)CCCCCO | COC(=O)CC[CH]CCO + [H] | 408.8
- benzyl: OCCCCCCc1ccccc1 | OCC[CH]CCCc1ccccc1 + [H] | 407.0
- carbamoyl: NC(=O)CCCCCO | NC(=O)CC[CH]CCO + [H] | 400.5
- hydroxy: OCCCCCO | OCC[CH]CCO + [H] | 403.6